## Reaction enthalpies from bond strengths, computed (gas phase, 298.15 K, bond dissociation enthalpies in kJ/mol, ±2 kJ/mol)

COC(=O)CCC(C[N+](=O)[O-])C(C)=O + ClCl → COC(=O)CCC(Cl)C(C)=O + O=[N+]([O-])CCl; broken C-C in COC(=O)CCC(C[N+](=O)[O-])C(C)=O 342.7, Cl-Cl in ClCl 242.0; formed C-Cl in COC(=O)CCC(Cl)C(C)=O 315.3, C-Cl in O=[N+]([O-])CCl 322.9; ΔH 584.7 - 638.2 = -53.5 kJ/mol

O=C(O)c1cc(CO)[nH]n1 + C → CC(=O)O + OCc1ccn[nH]1; broken C-C in O=C(O)c1cc(CO)[nH]n1 463.8, C-H in C 438.0; formed C-C in CC(=O)O 392.3, C-H in OCc1ccn[nH]1 490.6; ΔH 901.8 - 882.9 = 18.9 kJ/mol

C=C(C)C=CC(=O)OCC(F)F + C → C=C(C)C=CC(=O)OCC + FCF; broken C-C in C=C(C)C=CC(=O)OCC(F)F 386.7, C-H in C 438.0; formed C-C in C=C(C)C=CC(=O)OCC 375.3, C-H in FCF 425.1; ΔH 824.7 - 800.4 = 24.3 kJ/mol